**Reaction energies (computed, isolated molecules, 298.15 K, ±0.9 kcal/mol)**

| reaction | reaction enthalpy (kcal/mol) |
| --- | --- |
| C=C(CC(=O)C1C(Cl)C1(C#N)[N+](=O)[O-])n1cnnn1 + Cl ⇌ C=C(CC(=O)C1CC1(C#N)[N+](=O)[O-])n1cnnn1 + ClCl | 20.7 |
| N#CC1([N+](=O)[O-])CC1C(=O)CC(Br)(CBr)n1cnnn1 ⇌ C=C(CC(=O)C1CC1(C#N)[N+](=O)[O-])n1cnnn1 + BrBr | 21.0 |
| C=C(CC(=O)C1CC1(C#N)[N+](=O)[O-])n1nnnc1Cl + Cl ⇌ C=C(CC(=O)C1CC1(C#N)[N+](=O)[O-])n1cnnn1 + ClCl | 20.2 |
| C=C(CC(=O)C1CC1(C(N)=O)[N+](=O)[O-])n1cnnn1 ⇌ C=C(CC(=O)C1CC1(C#N)[N+](=O)[O-])n1cnnn1 + O | 23.4 |
| C=C(CC(O)(C#N)C1CC1(C#N)[N+](=O)[O-])n1cnnn1 ⇌ C=C(CC(=O)C1CC1(C#N)[N+](=O)[O-])n1cnnn1 + C#N | 10.0 |
| C=C(CC(=O)CC(C)(C#N)[N+](=O)[O-])n1cnnn1 ⇌ C=C(CC(=O)C1CC1(C#N)[N+](=O)[O-])n1cnnn1 + [H][H] | 37.2 |
| CC(Cl)(CC(=O)C1CC1(C#N)[N+](=O)[O-])n1cnnn1 ⇌ C=C(CC(=O)C1CC1(C#N)[N+](=O)[O-])n1cnnn1 + Cl | 10.5 |
| CC(CC(=O)C1CC1(C#N)[N+](=O)[O-])n1cnnn1 ⇌ C=C(CC(=O)C1CC1(C#N)[N+](=O)[O-])n1cnnn1 + [H][H] | 27.9 |
| CCC(Br)(CBr)c1nccs1 ⇌ C=C(CC)c1nccs1 + BrBr | 25.2 |
| C=C(CCCl)c1nccs1 + Cl ⇌ C=C(CC)c1nccs1 + ClCl | 29.2 |
| CCC(CCl)c1nccs1 ⇌ C=C(CC)c1nccs1 + Cl | 11.6 |
| CCC(C)(Cl)c1nccs1 ⇌ C=C(CC)c1nccs1 + Cl | 14.5 |
| C=C(CC)c1ncc(Cl)s1 + Cl ⇌ C=C(CC)c1nccs1 + ClCl | 24.5 |
| CCC(CO)c1nccs1 ⇌ C=C(CC)c1nccs1 + O | 7.4 |
| CCC(C)(Br)c1nccs1 ⇌ C=C(CC)c1nccs1 + Br | 15.1 |
| CCC1(c2nccs2)CC=CCC1 ⇌ C=C(CC)c1nccs1 + C=CC=C | 37.6 |
| CSC1(F)CCCC(C(=O)C(CBr)CCO)(C(F)F)C1 ⇌ C=C(CCO)C(=O)C1(C(F)F)CCCC(F)(SC)C1 + Br | 14.0 |
| C=C(CCO)C(O)(OC)C1(C(F)F)CCCC(F)(SC)C1 ⇌ C=C(CCO)C(=O)C1(C(F)F)CCCC(F)(SC)C1 + CO | 1.4 |
| C=C(CCO)C(=NC)C1(C(F)F)CCCC(F)(SC)C1 + O ⇌ C=C(CCO)C(=O)C1(C(F)F)CCCC(F)(SC)C1 + CN | 0.5 |
| C=C(CCO)C(=O)C1(C)CCCC(F)(SC)C1 + FCF ⇌ C=C(CCO)C(=O)C1(C(F)F)CCCC(F)(SC)C1 + C | -5.2 |
| CSC1(F)CCCC(C(=O)C(CCl)CCO)(C(F)F)C1 ⇌ C=C(CCO)C(=O)C1(C(F)F)CCCC(F)(SC)C1 + Cl | 14.0 |
| C=C(CCO)C(=O)C1(C(F)(F)Cl)CCCC(F)(SC)C1 + Cl ⇌ C=C(CCO)C(=O)C1(C(F)F)CCCC(F)(SC)C1 + ClCl | 26.3 |
| CSC1(F)CCCC(C(=O)C(C)(Cl)CCO)(C(F)F)C1 ⇌ C=C(CCO)C(=O)C1(C(F)F)CCCC(F)(SC)C1 + Cl | 10.8 |
| CSC1(F)CCCC(C(=O)C(C)(Br)CCO)(C(F)F)C1 ⇌ C=C(CCO)C(=O)C1(C(F)F)CCCC(F)(SC)C1 + Br | 9.4 |
| C=C(CCc1ccc(Cl)cc1)c1cnnnc1 + Cl ⇌ C=C(CCc1ccccc1)c1cnnnc1 + ClCl | 29.1 |
| ClCC(CCc1ccccc1)c1cnnnc1 ⇌ C=C(CCc1ccccc1)c1cnnnc1 + Cl | 11.6 |
| C=C(CCc1ccccc1[N+](=O)[O-])c1cnnnc1 + O ⇌ C=C(CCc1ccccc1)c1cnnnc1 + O[N+](=O)[O-] | 28.7 |
| BrCC(Br)(CCc1ccccc1)c1cnnnc1 ⇌ C=C(CCc1ccccc1)c1cnnnc1 + BrBr | 23.5 |
| CC(Cl)(CCc1ccccc1)c1cnnnc1 ⇌ C=C(CCc1ccccc1)c1cnnnc1 + Cl | 13.5 |
| C=C(CCc1ccc([N+](=O)[O-])cc1)c1cnnnc1 + O ⇌ C=C(CCc1ccccc1)c1cnnnc1 + O[N+](=O)[O-] | 30.2 |
| OCC(CCc1ccccc1)c1cnnnc1 ⇌ C=C(CCc1ccccc1)c1cnnnc1 + O | 6.6 |
| C1=CCC(CCc2ccccc2)(c2cnnnc2)CC1 ⇌ C=C(CCc1ccccc1)c1cnnnc1 + C=CC=C | 37.8 |
| CC(O)(CN)c1n[nH]c(F)n1 ⇌ C=C(CN)c1n[nH]c(F)n1 + O | 11.9 |
| NCC(CCl)c1n[nH]c(F)n1 ⇌ C=C(CN)c1n[nH]c(F)n1 + Cl | 11.3 |
| NCC(CBr)c1n[nH]c(F)n1 ⇌ C=C(CN)c1n[nH]c(F)n1 + Br | 13.7 |
| C=Cc1n[nH]c(F)n1 + CCN ⇌ C=C(CN)c1n[nH]c(F)n1 + C | -6.0 |
| NCC1(c2n[nH]c(F)n2)CC=CCC1 ⇌ C=C(CN)c1n[nH]c(F)n1 + C=CC=C | 37.6 |
| NCC(Br)(CBr)c1n[nH]c(F)n1 ⇌ C=C(CN)c1n[nH]c(F)n1 + BrBr | 26.1 |
| NCC(CO)c1n[nH]c(F)n1 ⇌ C=C(CN)c1n[nH]c(F)n1 + O | 8.0 |
| CSc1cc(O)c(N(C(C)(C)CC(N)=O)C(Cl)(Br)CBr)c(N)n1 ⇌ C=C(Cl)N(c1c(O)cc(SC)nc1N)C(C)(C)CC(N)=O + BrBr | 17.8 |
| C=C(Cl)N(c1c(N)nc(SC)c(Cl)c1O)C(C)(C)CC(N)=O + Cl ⇌ C=C(Cl)N(c1c(O)cc(SC)nc1N)C(C)(C)CC(N)=O + ClCl | 25.3 |
| CSc1cc(O)c(N(C(Cl)CO)C(C)(C)CC(N)=O)c(N)n1 ⇌ C=C(Cl)N(c1c(O)cc(SC)nc1N)C(C)(C)CC(N)=O + O | 15.7 |
| CSc1cc(O)c(N(C(C)Cl)C(C)(C)CC(N)=O)c(N)n1 ⇌ C=C(Cl)N(c1c(O)cc(SC)nc1N)C(C)(C)CC(N)=O + [H][H] | 31.2 |
| CSc1cc(O)c(N(C(C)(Cl)Cl)C(C)(C)CC(N)=O)c(N)n1 ⇌ C=C(Cl)N(c1c(O)cc(SC)nc1N)C(C)(C)CC(N)=O + Cl | 11.5 |
| CSc1cc(O)c(N(C(Cl)CCl)C(C)(C)CC(N)=O)c(N)n1 ⇌ C=C(Cl)N(c1c(O)cc(SC)nc1N)C(C)(C)CC(N)=O + Cl | 19.3 |
| CSc1cc(O)c(N(C(Cl)CBr)C(C)(C)CC(N)=O)c(N)n1 ⇌ C=C(Cl)N(c1c(O)cc(SC)nc1N)C(C)(C)CC(N)=O + Br | 19.1 |
| C=C(Cl)N(c1c(O)cc(SC)nc1N)C(C)(CCl)CC(N)=O + Cl ⇌ C=C(Cl)N(c1c(O)cc(SC)nc1N)C(C)(C)CC(N)=O + ClCl | 28.2 |
| C=CCl + Cc1ccccc1C#CC1CC1 ⇌ C=C(Cl)c1ccccc1C#CC1CC1 + C | -4.8 |
| ClC1(c2ccccc2C#CC2CC2)CC=CCC1 ⇌ C=C(Cl)c1ccccc1C#CC1CC1 + C=CC=C | 39.4 |
| ClC(Br)(CBr)c1ccccc1C#CC1CC1 ⇌ C=C(Cl)c1ccccc1C#CC1CC1 + BrBr | 21.3 |
| ClCC(Cl)c1ccccc1C#CC1CC1 ⇌ C=C(Cl)c1ccccc1C#CC1CC1 + Cl | 13.9 |
| CC(Cl)(Br)c1ccccc1C#CC1CC1 ⇌ C=C(Cl)c1ccccc1C#CC1CC1 + Br | 12.5 |
| C=C(Cl)c1ccccc1C=CC1CC1 ⇌ C=C(Cl)c1ccccc1C#CC1CC1 + [H][H] | 38.4 |
| C=C(Cl)c1ccccc1C#CC1CC1Cl + Cl ⇌ C=C(Cl)c1ccccc1C#CC1CC1 + ClCl | 27.7 |
| ClC(CBr)c1ccccc1C#CC1CC1 ⇌ C=C(Cl)c1ccccc1C#CC1CC1 + Br | 16.4 |
| Cn1nnnc1C(Cl)(Br)CBr ⇌ C=C(Cl)c1nnnn1C + BrBr | 20.9 |
| Cn1nnnc1C(C)(Cl)Cl ⇌ C=C(Cl)c1nnnn1C + Cl | 13.3 |
| Cn1nnnc1C(Cl)CBr ⇌ C=C(Cl)c1nnnn1C + Br | 15.4 |
| Cn1nnnc1C(C)(O)Cl ⇌ C=C(Cl)c1nnnn1C + O | 16.5 |
| Cn1nnnc1C(Cl)CO ⇌ C=C(Cl)c1nnnn1C + O | 11.8 |
| Cn1nnnc1C(Cl)CCl ⇌ C=C(Cl)c1nnnn1C + Cl | 13.0 |
| Cn1nnnc1C(C)(Cl)Br ⇌ C=C(Cl)c1nnnn1C + Br | 14.9 |